**Calculated electron affinities of radicals (gas phase, 298.15 K, machine-learned potential, ±0.5 kcal/mol)**

| radical | anion | electron affinity (kcal/mol) |
| --- | --- | --- |
| C[N+](C)([O-])CC[CH]C#N | C[N+](C)([O-])CC[CH-]C#N | 42.5 |
| [CH2]C(=O)NCCOO | [CH2-]C(=O)NCCOO | 44.1 |
| CC(=O)NCCO[O] | CC(=O)NCCO[O-] | 50.4 |
| CC(=O)[N]CCOO | CC(=O)[N-]CCOO | 74.4 |